Reaction enthalpies from bond strengths (calculated, isolated molecules, 298.15 K, bond dissociation enthalpies in kcal/mol, ±0.6 kcal/mol):

CC(=O)Nc1c(CN)cccc1C(C)=O + Cl -> NCCl + CC(=O)Nc1ccccc1C(C)=O: ΔH 1.5 kcal/mol
  broken: C-C in CC(=O)Nc1c(CN)cccc1C(C)=O 93.0, Cl-H in Cl 103.0
  formed: C-Cl in NCCl 81.9, C-H in CC(=O)Nc1ccccc1C(C)=O 112.6

CC(=O)Nc1cccc(CO)c1C(C)C + ClCl -> CC(=O)Nc1cccc(CO)c1C(C)CCl + Cl: ΔH -28.0 kcal/mol
  broken: C-H in CC(=O)Nc1cccc(CO)c1C(C)C 97.9, Cl-Cl in ClCl 57.8
  formed: C-Cl in CC(=O)Nc1cccc(CO)c1C(C)CCl 80.7, H-Cl in Cl 103.0